**Computed bonds broken and formed (gas phase, 298.15 K, bond dissociation enthalpies in kJ/mol, from a machine-learned potential, ±2 kJ/mol)**

O=[N+]([O-])c1cccnc1[N+](=O)[O-] + F -> O=[N+]([O-])c1ccc(F)nc1[N+](=O)[O-] + [H][H]
Broken: C-H in O=[N+]([O-])c1cccnc1[N+](=O)[O-] 461.1, F-H in F 570.3
Formed: C-F in O=[N+]([O-])c1ccc(F)nc1[N+](=O)[O-] 530.2, H-H in [H][H] 435.4
ΔH = 1031.4 - 965.6 = 65.8 kJ/mol

C=C(C)C(O)(O)COC + [H][H] -> C=CC(O)(O)COC + C
Broken: C-C in C=C(C)C(O)(O)COC 426.0, H-H in [H][H] 435.4
Formed: C-H in C=CC(O)(O)COC 463.0, C-H in C 438.0
ΔH = 861.4 - 901.0 = -39.6 kJ/mol